**Geometry and vibrations (computed, gas phase, Å, at the energy minimum)**

CS(=O)(=O)c1ccc(-c2ccco2)o1, C9H8O4S:

Vibrational wavenumbers, cm⁻¹: 39, 50, 76, 92, 129, 169, 213, 262, 275, 318, 346, 397, 432, 495, 510, 573, 602, 631, 648, 704, 752, 780, 815, 831, 886, 891, 894, 900, 949, 966, 978, 982, 1029, 1029, 1097, 1114, 1167, 1192, 1219, 1246, 1263, 1316, 1352, 1379, 1394, 1437, 1460, 1463, 1488, 1558, 1590, 1685, 3060, 3165, 3178, 3264, 3272, 3276, 3283, 3296
Zero-point energy: 417.8 kJ/mol
Entropy at 298.15 K (vibrations below 60 cm^-1 counted as 60): 465.6 J/(mol K)
Rotational constants (GHz): 1.805, 0.309, 0.280

22
CS(=O)(=O)c1ccc(-c2ccco2)o1 C9H8O4S
C 3.22 -1.56 -0.18
S 2.04 -1.86 -1.45
O 2.66 -1.66 -2.72
O 1.36 -3.08 -1.13
C 0.92 -0.54 -1.27
C 0.69 0.55 -2.05
C -0.34 1.29 -1.41
C -0.65 0.60 -0.27
C -1.59 0.83 0.78
C -1.96 0.10 1.87
C -2.97 0.87 2.53
C -3.13 1.99 1.79
O -2.30 1.99 0.72
O 0.11 -0.52 -0.17
H 3.72 -0.61 -0.37
H 3.93 -2.38 -0.23
H 2.71 -1.56 0.78
H 1.20 0.76 -2.98
H -0.79 2.21 -1.73
H -1.57 -0.86 2.15
H -3.50 0.61 3.43
H -3.77 2.85 1.89

CS(=O)(=O)c1ccc(Cc2ccccc2)o1, C12H12O3S:

Vibrational wavenumbers, cm⁻¹: 19, 22, 50, 55, 99, 113, 204, 209, 222, 251, 309, 327, 332, 369, 410, 440, 484, 504, 565, 607, 622, 630, 652, 694, 712, 781, 785, 819, 838, 860, 891, 932, 945, 951, 976, 982, 983, 988, 1008, 1020, 1031, 1050, 1101, 1166, 1173, 1199, 1200, 1202, 1210, 1237, 1245, 1333, 1335, 1352, 1363, 1392, 1406, 1460, 1464, 1486, 1489, 1535, 1554, 1632, 1635, 1656, 3041, 3060, 3083, 3165, 3173, 3174, 3178, 3188, 3198, 3209, 3266, 3280
Zero-point energy: 571.7 kJ/mol
Entropy at 298.15 K (vibrations below 60 cm^-1 counted as 60): 507.2 J/(mol K)
Rotational constants (GHz): 1.671, 0.189, 0.187

28
CS(=O)(=O)c1ccc(Cc2ccccc2)o1 C12H12O3S
C -2.35 3.27 -2.59
S -0.82 2.62 -3.20
O 0.10 3.70 -3.37
O -1.13 1.73 -4.28
C -0.22 1.69 -1.86
C 0.86 1.89 -1.06
C 0.88 0.78 -0.16
C -0.19 0.00 -0.47
C -0.72 -1.28 0.07
C 0.13 -1.79 1.21
C 1.26 -2.56 0.96
C 2.06 -3.00 2.00
C 1.74 -2.67 3.31
C 0.62 -1.90 3.57
C -0.19 -1.46 2.52
O -0.87 0.54 -1.52
H -2.14 3.91 -1.74
H -2.78 3.84 -3.41
H -3.00 2.44 -2.33
H 1.54 2.72 -1.13
H 1.59 0.58 0.63
H -1.75 -1.13 0.40
H -0.75 -2.01 -0.74
H 1.51 -2.82 -0.07
H 2.94 -3.60 1.79
H 2.37 -3.01 4.13
H 0.36 -1.64 4.59
H -1.06 -0.86 2.73

CS(=O)(=O)c1ccc(N)o1, C5H7NO3S:

Vibrational wavenumbers, cm⁻¹: 55, 91, 134, 214, 217, 245, 303, 314, 343, 378, 465, 505, 562, 619, 629, 692, 727, 770, 781, 886, 949, 975, 980, 1002, 1025, 1099, 1170, 1225, 1248, 1309, 1353, 1390, 1444, 1460, 1464, 1570, 1629, 1675, 3060, 3165, 3178, 3268, 3280, 3568, 3676
Zero-point energy: 329.5 kJ/mol
Entropy at 298.15 K (vibrations below 60 cm^-1 counted as 60): 407.7 J/(mol K)
Rotational constants (GHz): 2.628, 0.776, 0.690

17
CS(=O)(=O)c1ccc(N)o1 C5H7NO3S
C -1.83 -1.80 0.83
S -0.91 -0.56 1.69
O -1.82 0.49 2.03
O -0.11 -1.20 2.69
C 0.20 0.02 0.50
C 1.55 -0.09 0.41
C 1.94 0.64 -0.75
C 0.78 1.12 -1.29
N 0.49 1.83 -2.43
O -0.29 0.76 -0.55
H -1.16 -2.60 0.53
H -2.32 -1.34 -0.03
H -2.58 -2.17 1.53
H 2.18 -0.62 1.11
H 2.93 0.78 -1.14
H -0.33 2.41 -2.34
H 1.27 2.34 -2.80

CS(=O)(=O)c1ccc([N+](=O)[O-])o1, C5H5NO5S:

Vibrational wavenumbers, cm⁻¹: 39, 63, 102, 108, 188, 205, 230, 281, 319, 325, 408, 468, 502, 548, 580, 593, 657, 755, 783, 825, 839, 910, 944, 978, 983, 984, 1030, 1156, 1196, 1232, 1270, 1356, 1378, 1403, 1417, 1459, 1463, 1522, 1600, 1626, 3061, 3166, 3180, 3279, 3292
Zero-point energy: 291.3 kJ/mol
Entropy at 298.15 K (vibrations below 60 cm^-1 counted as 60): 437.3 J/(mol K)
Rotational constants (GHz): 2.072, 0.477, 0.424

17
CS(=O)(=O)c1ccc([N+](=O)[O-])o1 C5H5NO5S
C -0.78 1.81 1.83
S 0.81 1.13 1.50
O 1.27 0.42 2.66
O 1.61 2.14 0.88
C 0.48 -0.12 0.31
C 0.65 -1.46 0.38
C 0.26 -1.97 -0.90
C -0.11 -0.87 -1.60
N -0.62 -0.76 -2.94
O -0.69 -1.81 -3.56
O -0.93 0.35 -3.34
O 0.01 0.27 -0.90
H -0.62 2.60 2.55
H -1.18 2.22 0.90
H -1.42 1.03 2.24
H 1.01 -2.01 1.24
H 0.26 -2.98 -1.25

CS(=O)(=O)c1ccco1 (2-methylsulfonylfuran), C5H6O3S:

Vibrational wavenumbers, cm⁻¹: 58, 112, 158, 214, 292, 318, 344, 418, 503, 568, 605, 655, 769, 782, 855, 898, 902, 930, 976, 981, 1025, 1093, 1156, 1192, 1227, 1257, 1354, 1394, 1411, 1460, 1464, 1510, 1603, 3061, 3166, 3179, 3266, 3281, 3294
Zero-point energy: 285.5 kJ/mol
Entropy at 298.15 K (vibrations below 60 cm^-1 counted as 60): 379.1 J/(mol K)
Rotational constants (GHz): 3.109, 1.079, 0.972

15
CS(=O)(=O)c1ccco1 C5H6O3S
C 0.71 2.24 0.12
S 0.65 0.97 -1.10
O 1.99 0.66 -1.47
O -0.33 1.32 -2.08
C -0.03 -0.39 -0.23
C -1.21 -1.03 -0.39
C -1.19 -2.10 0.55
C -0.01 -2.01 1.21
O 0.72 -0.97 0.74
H -0.30 2.48 0.44
H 1.32 1.90 0.95
H 1.17 3.10 -0.36
H -1.97 -0.77 -1.10
H -1.96 -2.84 0.72
H 0.45 -2.58 1.99

C[S@](=O)c1ccc(-c2cccs2)o1, C9H8O2S2:

Vibrational wavenumbers, cm⁻¹: 26, 47, 79, 86, 129, 165, 226, 272, 297, 315, 369, 390, 431, 496, 529, 575, 638, 655, 688, 699, 710, 764, 801, 850, 866, 875, 907, 921, 948, 958, 974, 1032, 1042, 1074, 1102, 1120, 1170, 1228, 1260, 1293, 1332, 1367, 1397, 1456, 1463, 1471, 1523, 1565, 1642, 3050, 3158, 3165, 3222, 3235, 3257, 3257, 3271
Zero-point energy: 393.8 kJ/mol
Entropy at 298.15 K (vibrations below 60 cm^-1 counted as 60): 464.0 J/(mol K)
Rotational constants (GHz): 1.666, 0.311, 0.278

21
C[S@](=O)c1ccc(-c2cccs2)o1 C9H8O2S2
C 1.82 0.69 -2.89
S 0.24 0.01 -3.40
O -0.63 1.17 -3.68
C -0.18 -0.69 -1.84
C -0.69 -1.92 -1.56
C -0.91 -1.94 -0.15
C -0.52 -0.71 0.32
C -0.49 -0.12 1.63
C -0.19 1.18 1.95
C -0.27 1.43 3.35
C -0.63 0.32 4.06
S -0.88 -1.04 3.03
O -0.07 0.06 -0.71
H 1.65 1.41 -2.10
H 2.24 1.18 -3.77
H 2.48 -0.12 -2.56
H -0.89 -2.69 -2.27
H -1.31 -2.74 0.44
H 0.07 1.92 1.21
H -0.07 2.38 3.81
H -0.77 0.22 5.12